## Proton affinities, computed (isolated molecules, 298.15 K, from a machine-learned potential, ±0.02 eV)

### CC(C=O)CCl

| ion formed | atom | proton affinity (eV) |
| --- | --- | --- |
| CC(C=[OH+])CCl | O | 8.235 |

### NC(=O)c1ccc(S)s1

| ion formed | atom | proton affinity (eV) |
| --- | --- | --- |
| NC(=[OH+])c1ccc(S)s1 | O | 9.215 |
| NC(=O)c1ccc([SH2+])s1 | S | 7.982 |

### CC(C#N)CC[N+](=O)[O-]

| ion formed | atom | proton affinity (eV) |
| --- | --- | --- |
| CC(C#[NH+])CC[N+](=O)[O-] | N | 8.303 |

### COC1CCCOC1

| ion formed | atom | proton affinity (eV) |
| --- | --- | --- |
| C[OH+]C1CCCOC1 | O | 8.752 |
| COC1CCC[OH+]C1 | O | 8.608 |